## Bond lengths and angles, calculated (isolated molecules, atoms numbered as in the SMILES, hydrogens last)

### COC(=O)[C@@]1(Cl)CCCc2nnsc21

bond,length (Å)
C1-O2,1.435
O2-C3,1.333
C3=O4,1.201
C3-C5,1.529
C5-Cl6,1.816
C5-C7,1.526
C7-C8,1.523
C8-C9,1.526
C9-C10,1.493
C10:N11,1.366
N11:N12,1.289
N12:S13,1.674
S13:C14,1.696
C14-C5,1.495
C14:C10,1.374

angle,value (degrees)
C1-O2-C3,114.8
O2-C3-O4,124.7
O2-C3-C5,111.5
O4-C3-C5,123.8
C3-C5-Cl6,105.0
C3-C5-C7,110.5
C3-C5-C14,113.3
Cl6-C5-C7,109.0
Cl6-C5-C14,108.9
C7-C5-C14,110.0
C5-C7-C8,111.8
C7-C8-C9,110.8
C8-C9-C10,109.9
C9-C10-N11,121.7

### CCO[C@@]1(NC)CCCc2ccccc21

bond,length (Å)
C1-C2,1.510
C2-O3,1.418
O3-C4,1.436
C4-N5,1.443
N5-C6,1.459
C4-C7,1.526
C7-C8,1.521
C8-C9,1.523
C9-C10,1.510
C10:C11,1.397
C11:C12,1.387
C12:C13,1.392
C13:C14,1.387
C14:C15,1.397
C15-C4,1.524
C15:C10,1.397

angle,value (degrees)
C1-C2-O3,107.5
C2-O3-C4,116.9
O3-C4-N5,107.4
O3-C4-C7,111.2
O3-C4-C15,110.2
N5-C4-C7,110.2
N5-C4-C15,106.9
C7-C4-C15,110.9
C4-N5-C6,116.1
C4-C7-C8,110.3
C7-C8-C9,109.5
C8-C9-C10,112.9
C9-C10-C11,119.4
C9-C10-C15,121.8

### C=CCOC[C@@H]1CO1

bond,length (Å)
C1=C2,1.332
C2-C3,1.496
C3-O4,1.427
O4-C5,1.412
C5-C6,1.499
C6-C7,1.461
C7-O8,1.428
O8-C6,1.435

angle,value (degrees)
C1-C2-C3,123.1
C2-C3-O4,112.2
C3-O4-C5,113.5
O4-C5-C6,112.9
C5-C6-C7,120.5
C5-C6-O8,116.6
C7-C6-O8,59.1
C6-C7-O8,59.6
C7-O8-C6,61.4

### C(=N/[C@@H]1CCc2nc[nH]c2C1)/[C@H]1C[C@@H]2CCO[C@@H]2CN1

bond,length (Å)
C1=N2,1.272
N2-C3,1.453
C3-C4,1.532
C4-C5,1.531
C5-C6,1.490
C6:N7,1.379
N7:C8,1.311
C8:N9,1.363
N9:C10,1.376
C10-C11,1.487
C1-C12,1.515
C12-C13,1.528
C13-C14,1.529
C14-C15,1.542
C15-C16,1.526
C16-O17,1.420
O17-C18,1.422
C18-C19,1.513
C19-N20,1.461
C11-C3,1.533
N20-C12,1.469
C10:C6,1.365
C18-C14,1.546

angle,value (degrees)
N2-C1-C12,129.0
C1-N2-C3,120.2
N2-C3-C4,108.8
N2-C3-C11,108.3
C4-C3-C11,110.7
C3-C4-C5,111.8
C4-C5-C6,109.0
C5-C6-N7,126.1
C5-C6-C10,123.1
N7-C6-C10,110.9
C6-N7-C8,104.9
N7-C8-N9,112.1
C8-N9-C10,106.9
N9-C10-C11,128.0

### COc1nccc(C(=O)NC(=O)Nc2[nH]cnc2N(C)C)n1

bond,length (Å)
C1-O2,1.430
O2-C3,1.329
C3:N4,1.330
N4:C5,1.335
C5:C6,1.384
C6:C7,1.388
C7-C8,1.506
C8=O9,1.219
C8-N10,1.359
N10-C11,1.404
C11=O12,1.220
C11-N13,1.346
N13-C14,1.389
C14:N15,1.366
N15:C16,1.363
C16:N17,1.311
N17:C18,1.378
C18-N19,1.409
N19-C20,1.460
N19-C21,1.460
C7:N22,1.328
N22:C3,1.335
C18:C14,1.367

angle,value (degrees)
C1-O2-C3,116.6
O2-C3-N4,119.4
O2-C3-N22,113.9
N4-C3-N22,126.7
C3-N4-C5,116.0
N4-C5-C6,122.8
C5-C6-C7,115.5
C6-C7-C8,119.6
C6-C7-N22,123.3
C8-C7-N22,117.1
C7-C8-O9,121.0
C7-C8-N10,113.4
O9-C8-N10,125.6
C8-N10-C11,128.6

### OB(O)[C@@H]1CCC[C@]1(NCc1nccc2cscc12)OC(F)(F)F

bond,length (Å)
O1-B2,1.367
B2-O3,1.355
B2-C4,1.596
C4-C5,1.544
C5-C6,1.546
C6-C7,1.529
C7-C8,1.526
C8-N9,1.420
N9-C10,1.461
C10-C11,1.506
C11:N12,1.307
N12:C13,1.377
C13:C14,1.360
C14:C15,1.424
C15:C16,1.383
C16:S17,1.697
S17:C18,1.691
C18:C19,1.386
C8-O20,1.498
O20-C21,1.326
C21-F22,1.327
C21-F23,1.341
C21-F24,1.350
C8-C4,1.537
C19:C11,1.430
C19:C15,1.434

angle,value (degrees)
O1-B2-O3,117.4
O1-B2-C4,117.3
O3-B2-C4,125.3
B2-C4-C5,112.3
B2-C4-C8,119.3
C5-C4-C8,103.0
C4-C5-C6,107.0
C5-C6-C7,105.4
C6-C7-C8,105.7
C7-C8-N9,110.2
C7-C8-O20,111.6
C7-C8-C4,103.5
N9-C8-O20,112.0
N9-C8-C4,116.6